Bonds broken and formed, calculated (gas phase, 298.15 K, bond dissociation enthalpies in kcal/mol, ±0.5 kcal/mol):

COCC=NOC(C)=O + O (water) → COO (methyl hydroperoxide) + CC=NOC(C)=O
Broken: O-C in COCC=NOC(C)=O 71.0, O-H in O (water) 118.6
Formed: O-O in COO (methyl hydroperoxide) 44.1, C-H in CC=NOC(C)=O 88.9
ΔH = 189.6 - 133.0 = 56.6 kcal/mol

CC(F)CCN + [H][H] (hydrogen) → N (ammonia) + CCC(C)F
Broken: N-C in CC(F)CCN 85.9, H-H in [H][H] (hydrogen) 104.1
Formed: N-H in N (ammonia) 107.2, C-H in CCC(C)F 101.7
ΔH = 190.0 - 208.9 = -18.9 kcal/mol

C#CC(N)c1nn[nH]n1 + O (water) → Oc1nn[nH]n1 + C#CCN (aminomethylacetylene)
Broken: C-C in C#CC(N)c1nn[nH]n1 93.2, O-H in O (water) 118.6
Formed: C-O in Oc1nn[nH]n1 121.9, C-H in C#CCN (aminomethylacetylene) 81.8
ΔH = 211.8 - 203.7 = 8.1 kcal/mol

CSc1coc(CN)n1 + C (methane) → Cc1coc(CN)n1 + CS (methanethiol)
Broken: C-S in CSc1coc(CN)n1 92.4, C-H in C (methane) 104.7
Formed: C-C in Cc1coc(CN)n1 111.5, S-H in CS (methanethiol) 86.1
ΔH = 197.1 - 197.6 = -0.5 kcal/mol